**Enthalpies of homolysis, computed (gas phase, 298.15 K, some bonds left out, from a machine-learned potential, ±0.02 eV)**

CC(C)C1CCCC(c2ccccc2)O1:

{"bond": "C-C", "radicals_formed": "[CH3] + C[CH]C1CCCC(c2ccccc2)O1", "enthalpy_of_homolysis_ev": 3.843}
{"bond": "C-C", "radicals_formed": "C[CH]C + [CH]1CCCC(c2ccccc2)O1", "enthalpy_of_homolysis_ev": 3.741}
{"bond": "C-C", "radicals_formed": "CC(C)C1CCC[CH]O1 + [c]1ccccc1", "enthalpy_of_homolysis_ev": 4.355}
{"bond": "C-H", "radicals_formed": "[CH2]C(C)C1CCCC(c2ccccc2)O1 + [H]", "enthalpy_of_homolysis_ev": 4.405}
{"bond": "C-H", "radicals_formed": "C[C](C)C1CCCC(c2ccccc2)O1 + [H]", "enthalpy_of_homolysis_ev": 4.223}
{"bond": "C-H", "radicals_formed": "CC(C)[C]1CCCC(c2ccccc2)O1 + [H]", "enthalpy_of_homolysis_ev": 4.120}
{"bond": "C-H", "radicals_formed": "CC(C)C1[CH]CCC(c2ccccc2)O1 + [H]", "enthalpy_of_homolysis_ev": 4.334}
{"bond": "C-H", "radicals_formed": "CC(C)C1C[CH]CC(c2ccccc2)O1 + [H]", "enthalpy_of_homolysis_ev": 4.272}
{"bond": "C-H", "radicals_formed": "CC(C)C1CC[CH]C(c2ccccc2)O1 + [H]", "enthalpy_of_homolysis_ev": 4.374}
{"bond": "C-H", "radicals_formed": "CC(C)C1CCC[C](c2ccccc2)O1 + [H]", "enthalpy_of_homolysis_ev": 3.677}
{"bond": "C-H", "radicals_formed": "CC(C)C1CCCC(c2[c]cccc2)O1 + [H]", "enthalpy_of_homolysis_ev": 4.859}
{"bond": "C-H", "radicals_formed": "CC(C)C1CCCC(c2c[c]ccc2)O1 + [H]", "enthalpy_of_homolysis_ev": 4.873}
{"bond": "C-H", "radicals_formed": "CC(C)C1CCCC(c2cc[c]cc2)O1 + [H]", "enthalpy_of_homolysis_ev": 4.881}

CC1CCCC(Br)O1:

{"bond": "C-C", "radicals_formed": "[CH3] + BrC1CCC[CH]O1", "enthalpy_of_homolysis_ev": 3.930}
{"bond": "C-Br", "radicals_formed": "CC1CCC[CH]O1 + [Br]", "enthalpy_of_homolysis_ev": 3.092}
{"bond": "C-H", "radicals_formed": "[CH2]C1CCCC(Br)O1 + [H]", "enthalpy_of_homolysis_ev": 4.470}
{"bond": "C-H", "radicals_formed": "C[C]1CCCC(Br)O1 + [H]", "enthalpy_of_homolysis_ev": 4.186}
{"bond": "C-H", "radicals_formed": "CC1[CH]CCC(Br)O1 + [H]", "enthalpy_of_homolysis_ev": 4.356}
{"bond": "C-H", "radicals_formed": "CC1C[CH]CC(Br)O1 + [H]", "enthalpy_of_homolysis_ev": 4.327}
{"bond": "C-H", "radicals_formed": "CC1CCC[C](Br)O1 + [H]", "enthalpy_of_homolysis_ev": 4.249}

CC1CCCC(C(=O)O)O1:

{"bond": "C-C", "radicals_formed": "[CH3] + O=C(O)C1CCC[CH]O1", "enthalpy_of_homolysis_ev": 3.907}
{"bond": "C-C", "radicals_formed": "CC1CCC[CH]O1 + O=[C]O", "enthalpy_of_homolysis_ev": 3.857}
{"bond": "C-O", "radicals_formed": "CC1CCCC([C]=O)O1 + [OH]", "enthalpy_of_homolysis_ev": 4.771}
{"bond": "C-H", "radicals_formed": "[CH2]C1CCCC(C(=O)O)O1 + [H]", "enthalpy_of_homolysis_ev": 4.478}
{"bond": "C-H", "radicals_formed": "C[C]1CCCC(C(=O)O)O1 + [H]", "enthalpy_of_homolysis_ev": 4.165}
{"bond": "C-H", "radicals_formed": "CC1[CH]CCC(C(=O)O)O1 + [H]", "enthalpy_of_homolysis_ev": 4.370}
{"bond": "C-H", "radicals_formed": "CC1C[CH]CC(C(=O)O)O1 + [H]", "enthalpy_of_homolysis_ev": 4.308}
{"bond": "C-H", "radicals_formed": "CC1CC[CH]C(C(=O)O)O1 + [H]", "enthalpy_of_homolysis_ev": 4.366}
{"bond": "O-H", "radicals_formed": "CC1CCCC(C([O])=O)O1 + [H]", "enthalpy_of_homolysis_ev": 4.820}

CC1CCCC(C(C)C)O1:

{"bond": "C-C", "radicals_formed": "[CH3] + CC(C)C1CCC[CH]O1", "enthalpy_of_homolysis_ev": 3.852}
{"bond": "C-C", "radicals_formed": "CC1CCC[CH]O1 + C[CH]C", "enthalpy_of_homolysis_ev": 3.732}
{"bond": "C-C", "radicals_formed": "C[CH]C1CCCC(C)O1 + [CH3]", "enthalpy_of_homolysis_ev": 3.854}
{"bond": "C-H", "radicals_formed": "[CH2]C1CCCC(C(C)C)O1 + [H]", "enthalpy_of_homolysis_ev": 4.458}
{"bond": "C-H", "radicals_formed": "C[C]1CCCC(C(C)C)O1 + [H]", "enthalpy_of_homolysis_ev": 4.120}
{"bond": "C-H", "radicals_formed": "CC1[CH]CCC(C(C)C)O1 + [H]", "enthalpy_of_homolysis_ev": 4.373}
{"bond": "C-H", "radicals_formed": "CC1C[CH]CC(C(C)C)O1 + [H]", "enthalpy_of_homolysis_ev": 4.282}
{"bond": "C-H", "radicals_formed": "CC1CC[CH]C(C(C)C)O1 + [H]", "enthalpy_of_homolysis_ev": 4.345}
{"bond": "C-H", "radicals_formed": "CC1CCC[C](C(C)C)O1 + [H]", "enthalpy_of_homolysis_ev": 4.124}
{"bond": "C-H", "radicals_formed": "C[C](C)C1CCCC(C)O1 + [H]", "enthalpy_of_homolysis_ev": 4.232}
{"bond": "C-H", "radicals_formed": "[CH2]C(C)C1CCCC(C)O1 + [H]", "enthalpy_of_homolysis_ev": 4.406}